# Bond strengths, computed (isolated molecules, 298.15 K, some bonds left out, machine-learned potential, ±0.5 kcal/mol)

## NCc1cccc(NCCl)c1

bond: radicals formed; bond dissociation enthalpy (kcal/mol)
- C-H: NCc1[c]ccc(NCCl)c1 + hydrogen atom, [H]; 113.5
- C-H: NCc1cc[c]c(NCCl)c1 + hydrogen atom, [H]; 112.9
- C-H: NCc1c[c]cc(NCCl)c1 + hydrogen atom, [H]; 112.6
- C-H: NCc1[c]c(NCCl)ccc1 + hydrogen atom, [H]; 112.6
- C-N: NCc1c[c]ccc1 + [NH]CCl; 103.0
- N-H: [NH]Cc1cccc(NCCl)c1 + hydrogen atom, [H]; 99.9
- C-C: [CH2]N + ClCNc1c[c]ccc1; 95.6
- C-H: NCc1cccc(N[CH]Cl)c1 + hydrogen atom, [H]; 94.8
- N-H: NCc1cccc([N]CCl)c1 + hydrogen atom, [H]; 92.3
- C-H: N[CH]c1cccc(NCCl)c1 + hydrogen atom, [H]; 80.4
- C-Cl: [CH2]Nc1cccc(CN)c1 + chlorine atom, [Cl]; 78.6
- C-N: [NH]c1cccc(CN)c1 + [CH2]Cl; 74.7
- C-N: amino radical, [NH2] + [CH2]c1cccc(NCCl)c1; 73.4

## NCc1cccc(NCO)c1

- C-H: NCc1[c]ccc(NCO)c1 + hydrogen atom, [H]; 113.7
- C-H: NCc1c[c]cc(NCO)c1 + hydrogen atom, [H]; 112.4
- C-H: NCc1cc[c]c(NCO)c1 + hydrogen atom, [H]; 112.3
- C-H: NCc1[c]c(NCO)ccc1 + hydrogen atom, [H]; 112.2
- O-H: NCc1cccc(NC[O])c1 + hydrogen atom, [H]; 106.9
- C-N: NCc1c[c]ccc1 + [NH]CO; 101.5
- N-H: [NH]Cc1cccc(NCO)c1 + hydrogen atom, [H]; 100.2
- C-C: [CH2]N + OCNc1c[c]ccc1; 95.6
- C-H: NCc1cccc(N[CH]O)c1 + hydrogen atom, [H]; 94.4
- C-O: [CH2]Nc1cccc(CN)c1 + hydroxyl radical, [OH]; 90.2
- N-H: NCc1cccc([N]CO)c1 + hydrogen atom, [H]; 89.8
- C-H: N[CH]c1cccc(NCO)c1 + hydrogen atom, [H]; 80.7
- C-N: [NH]c1cccc(CN)c1 + [CH2]O; 74.9
- C-N: amino radical, [NH2] + [CH2]c1cccc(NCO)c1; 73.6

## NCc1cccc(NC[N+](=O)[O-])c1

- C-H: NCc1[c]ccc(NC[N+](=O)[O-])c1 + hydrogen atom, [H]; 113.6
- C-H: NCc1[c]c(NC[N+](=O)[O-])ccc1 + hydrogen atom, [H]; 112.9
- C-H: NCc1cc[c]c(NC[N+](=O)[O-])c1 + hydrogen atom, [H]; 112.8
- C-H: NCc1c[c]cc(NC[N+](=O)[O-])c1 + hydrogen atom, [H]; 112.7
- C-N: NCc1c[c]ccc1 + [NH]C[N+](=O)[O-]; 102.3
- N-H: [NH]Cc1cccc(NC[N+](=O)[O-])c1 + hydrogen atom, [H]; 100.1
- C-C: [CH2]N + O=[N+]([O-])CNc1c[c]ccc1; 96.0
- N-H: NCc1cccc([N]C[N+](=O)[O-])c1 + hydrogen atom, [H]; 92.8
- C-H: NCc1cccc(N[CH][N+](=O)[O-])c1 + hydrogen atom, [H]; 82.6
- C-H: N[CH]c1cccc(NC[N+](=O)[O-])c1 + hydrogen atom, [H]; 79.8
- C-N: [NH]c1cccc(CN)c1 + [CH2][N+](=O)[O-]; 76.2
- C-N: amino radical, [NH2] + [CH2]c1cccc(NC[N+](=O)[O-])c1; 73.6
- C-N: [CH2]Nc1cccc(CN)c1 + O=[N+][O-]; 55.2

## NCc1cccc(NCc2ccccc2)c1

- C-H: NCc1[c]ccc(NCc2ccccc2)c1 + hydrogen atom, [H]; 113.5
- C-H: NCc1cc[c]c(NCc2ccccc2)c1 + hydrogen atom, [H]; 113.2
- C-H: NCc1cccc(NCc2[c]cccc2)c1 + hydrogen atom, [H]; 113.2
- C-H: NCc1[c]c(NCc2ccccc2)ccc1 + hydrogen atom, [H]; 112.9
- C-H: NCc1cccc(NCc2cc[c]cc2)c1 + hydrogen atom, [H]; 112.8
- C-H: NCc1cccc(NCc2c[c]ccc2)c1 + hydrogen atom, [H]; 112.3
- C-H: NCc1c[c]cc(NCc2ccccc2)c1 + hydrogen atom, [H]; 112.3
- C-N: NCc1c[c]ccc1 + [NH]Cc1ccccc1; 101.2
- N-H: [NH]Cc1cccc(NCc2ccccc2)c1 + hydrogen atom, [H]; 100.2
- C-C: [CH2]N + [c]1cccc(NCc2ccccc2)c1; 95.1
- C-C: [CH2]Nc1cccc(CN)c1 + phenyl radical, [c]1ccccc1; 93.7
- N-H: NCc1cccc([N]Cc2ccccc2)c1 + hydrogen atom, [H]; 89.3
- C-H: N[CH]c1cccc(NCc2ccccc2)c1 + hydrogen atom, [H]; 80.8
- C-H: NCc1cccc(N[CH]c2ccccc2)c1 + hydrogen atom, [H]; 80.1
- C-N: amino radical, [NH2] + [CH2]c1cccc(NCc2ccccc2)c1; 73.1
- C-N: [NH]c1cccc(CN)c1 + benzyl radical, [CH2]c1ccccc1; 60.7

## Nc1cccc(NCC(=O)O)c1

- C-H: Nc1[c]ccc(NCC(=O)O)c1 + hydrogen atom, [H]; 114.3
- C-H: Nc1cc[c]c(NCC(=O)O)c1 + hydrogen atom, [H]; 113.8
- C-H: Nc1[c]c(NCC(=O)O)ccc1 + hydrogen atom, [H]; 113.5
- C-H: Nc1c[c]cc(NCC(=O)O)c1 + hydrogen atom, [H]; 112.4
- C-O: Nc1cccc(NC[C]=O)c1 + hydroxyl radical, [OH]; 110.6
- C-N: amino radical, [NH2] + O=C(O)CNc1c[c]ccc1; 104.0
- C-N: Nc1c[c]ccc1 + [NH]CC(=O)O; 100.8
- N-H: [NH]c1cccc(NCC(=O)O)c1 + hydrogen atom, [H]; 90.4
- N-H: Nc1cccc([N]CC(=O)O)c1 + hydrogen atom, [H]; 87.2
- C-C: [CH2]Nc1cccc(N)c1 + O=[C]O; 83.6
- C-H: Nc1cccc(N[CH]C(=O)O)c1 + hydrogen atom, [H]; 78.0
- C-N: [NH]c1cccc(N)c1 + [CH2]C(=O)O; 69.1

## Nc1cccc(NCC2CC2)c1

- C-H: Nc1[c]ccc(NCC2CC2)c1 + hydrogen atom, [H]; 114.3
- C-H: Nc1cc[c]c(NCC2CC2)c1 + hydrogen atom, [H]; 113.6
- C-H: Nc1[c]c(NCC2CC2)ccc1 + hydrogen atom, [H]; 113.3
- C-H: Nc1c[c]cc(NCC2CC2)c1 + hydrogen atom, [H]; 112.2
- C-H: Nc1cccc(NCC2[CH]C2)c1 + hydrogen atom, [H]; 109.0
- C-H: Nc1cccc(NC[C]2CC2)c1 + hydrogen atom, [H]; 107.3
- C-N: amino radical, [NH2] + [c]1cccc(NCC2CC2)c1; 103.8
- C-N: Nc1c[c]ccc1 + [NH]CC1CC1; 100.7
- N-H: [NH]c1cccc(NCC2CC2)c1 + hydrogen atom, [H]; 90.3
- C-C: [CH2]Nc1cccc(N)c1 + [CH]1CC1; 90.2
- C-H: Nc1cccc(N[CH]C2CC2)c1 + hydrogen atom, [H]; 90.1
- N-H: Nc1cccc([N]CC2CC2)c1 + hydrogen atom, [H]; 88.5
- C-N: [NH]c1cccc(N)c1 + [CH2]C1CC1; 70.8

## Nc1cccc(NCCc2ccccc2)c1

- C-H: Nc1[c]ccc(NCCc2ccccc2)c1 + hydrogen atom, [H]; 114.3
- C-H: Nc1cc[c]c(NCCc2ccccc2)c1 + hydrogen atom, [H]; 113.3
- C-H: Nc1[c]c(NCCc2ccccc2)ccc1 + hydrogen atom, [H]; 113.0
- C-H: Nc1cccc(NCCc2cc[c]cc2)c1 + hydrogen atom, [H]; 112.8
- C-H: Nc1cccc(NCCc2c[c]ccc2)c1 + hydrogen atom, [H]; 112.4
- C-H: Nc1cccc(NCCc2[c]cccc2)c1 + hydrogen atom, [H]; 112.4
- C-H: Nc1c[c]cc(NCCc2ccccc2)c1 + hydrogen atom, [H]; 112.2
- C-C: [CH2]CNc1cccc(N)c1 + phenyl radical, [c]1ccccc1; 105.0
- C-N: amino radical, [NH2] + [c]1cccc(NCCc2ccccc2)c1; 103.9
- C-N: Nc1c[c]ccc1 + [NH]CCc1ccccc1; 101.9
- C-H: Nc1cccc(N[CH]Cc2ccccc2)c1 + hydrogen atom, [H]; 91.4
- N-H: [NH]c1cccc(NCCc2ccccc2)c1 + hydrogen atom, [H]; 90.5
- C-H: Nc1cccc(NC[CH]c2ccccc2)c1 + hydrogen atom, [H]; 90.2
- N-H: Nc1cccc([N]CCc2ccccc2)c1 + hydrogen atom, [H]; 89.3
- C-N: [NH]c1cccc(N)c1 + [CH2]Cc1ccccc1; 75.1
- C-C: [CH2]Nc1cccc(N)c1 + benzyl radical, [CH2]c1ccccc1; 70.2

## Nc1cccc(NCO)c1

- C-H: Nc1[c]ccc(NCO)c1 + hydrogen atom, [H]; 114.3
- C-H: Nc1cc[c]c(NCO)c1 + hydrogen atom, [H]; 112.9
- C-H: Nc1[c]c(NCO)ccc1 + hydrogen atom, [H]; 112.6
- C-H: Nc1c[c]cc(NCO)c1 + hydrogen atom, [H]; 112.4
- O-H: Nc1cccc(NC[O])c1 + hydrogen atom, [H]; 106.7
- C-N: amino radical, [NH2] + OCNc1c[c]ccc1; 104.3
- C-N: Nc1c[c]ccc1 + [NH]CO; 101.2
- C-H: Nc1cccc(N[CH]O)c1 + hydrogen atom, [H]; 94.3
- N-H: [NH]c1cccc(NCO)c1 + hydrogen atom, [H]; 90.8
- C-O: [CH2]Nc1cccc(N)c1 + hydroxyl radical, [OH]; 90.0
- N-H: Nc1cccc([N]CO)c1 + hydrogen atom, [H]; 89.6
- C-N: [NH]c1cccc(N)c1 + [CH2]O; 74.8